**Computed bond dissociation enthalpies (isolated molecules, 298.15 K, some bonds left out, from a machine-learned potential, ±0.5 kcal/mol)**

NCCC(O)=CC1CO1:

bond	radicals formed	bond dissociation enthalpy (kcal/mol)
C-N	amino radical ([NH2]) + [CH2]CC(O)=CC1CO1	87.0
C-C	[CH2]N + [CH2]C(O)=CC1CO1	70.8
C-C	[CH2]CN + O[C]=CC1CO1	105.3
C-O	NCC[C]=CC1CO1 + hydroxyl radical ([OH])	114.8
C-C	[CH]=C(O)CCN + [CH]1CO1	112.1
N-H	[NH]CCC(O)=CC1CO1 + hydrogen atom ([H])	100.6
C-H	N[CH]CC(O)=CC1CO1 + hydrogen atom ([H])	92.2
C-H	NC[CH]C(O)=CC1CO1 + hydrogen atom ([H])	86.0
O-H	NCCC([O])=CC1CO1 + hydrogen atom ([H])	86.4
C-H	NCCC(O)=[C]C1CO1 + hydrogen atom ([H])	113.2
C-H	NCCC(O)=C[C]1CO1 + hydrogen atom ([H])	94.7
C-H	NCCC(O)=CC1[CH]O1 + hydrogen atom ([H])	102.6

O=C(O)C=C(O)CF:

bond	radicals formed	bond dissociation enthalpy (kcal/mol)
C-O	O=[C]C=C(O)CF + hydroxyl radical ([OH])	112.5
C-C	O=[C]O + [CH]=C(O)CF	116.5
C-O	O=C(O)C=[C]CF + hydroxyl radical ([OH])	120.5
C-C	O=C(O)C=[C]O + [CH2]F	103.7
C-F	[CH2]C(O)=CC(=O)O + fluorine atom ([F])	99.1
O-H	[O]C(=O)C=C(O)CF + hydrogen atom ([H])	113.4
C-H	O=C(O)[C]=C(O)CF + hydrogen atom ([H])	119.2
O-H	[O]C(=CC(=O)O)CF + hydrogen atom ([H])	96.9
C-H	O=C(O)C=C(O)[CH]F + hydrogen atom ([H])	89.4

O=CC=C(O)CC(=O)O:

bond	radicals formed	bond dissociation enthalpy (kcal/mol)
C-C	formyl radical ([CH]=O) + [CH]=C(O)CC(=O)O	108.0
C-O	O=CC=[C]CC(=O)O + hydroxyl radical ([OH])	119.0
C-C	[CH2]C(O)=CC=O + O=[C]O	78.4
C-O	O=[C]CC(O)=CC=O + hydroxyl radical ([OH])	108.9
C-H	O=[C]C=C(O)CC(=O)O + hydrogen atom ([H])	93.7
C-H	O=C[C]=C(O)CC(=O)O + hydrogen atom ([H])	117.2
O-H	[O]C(=CC=O)CC(=O)O + hydrogen atom ([H])	92.7
C-H	O=CC=C(O)[CH]C(=O)O + hydrogen atom ([H])	85.6
O-H	[O]C(=O)CC(O)=CC=O + hydrogen atom ([H])	110.2

OC(=CC1CCC1)CS:

bond	radicals formed	bond dissociation enthalpy (kcal/mol)
C-O	hydroxyl radical ([OH]) + SC[C]=CC1CCC1	109.4
C-C	[CH]=C(O)CS + [CH]1CCC1	105.1
C-C	O[C]=CC1CCC1 + [CH2]S	96.8
C-S	[CH2]C(O)=CC1CCC1 + sulfanyl radical ([SH])	62.3
O-H	[O]C(=CC1CCC1)CS + hydrogen atom ([H])	82.1
C-H	OC(=[C]C1CCC1)CS + hydrogen atom ([H])	111.6
C-H	OC(=C[C]1CCC1)CS + hydrogen atom ([H])	84.3
C-H	OC(=CC1[CH]CC1)CS + hydrogen atom ([H])	100.7
C-H	OC(=CC1C[CH]C1)CS + hydrogen atom ([H])	100.4
C-H	OC([CH]S)=CC1CCC1 + hydrogen atom ([H])	83.8
S-H	OC(=CC1CCC1)C[S] + hydrogen atom ([H])	87.6

OC(=CCl)CBr:

bond	radicals formed	bond dissociation enthalpy (kcal/mol)
C-O	hydroxyl radical ([OH]) + ClC=[C]CBr	110.9
C-Cl	[CH]=C(O)CBr + chlorine atom ([Cl])	98.4
C-C	O[C]=CCl + [CH2]Br	103.4
C-Br	[CH2]C(O)=CCl + bromine atom ([Br])	56.0
O-H	[O]C(=CCl)CBr + hydrogen atom ([H])	84.2
C-H	OC(=[C]Cl)CBr + hydrogen atom ([H])	113.9
C-H	OC([CH]Br)=CCl + hydrogen atom ([H])	87.9

OC(=CF)C[SiH3]:

bond	radicals formed	bond dissociation enthalpy (kcal/mol)
C-O	hydroxyl radical ([OH]) + FC=[C]C[SiH3]	108.9
C-F	[CH]=C(O)C[SiH3] + fluorine atom ([F])	123.7
C-C	O[C]=CF + [CH2][SiH3]	103.9
C-Si	[CH2]C(O)=CF + [SiH3]	73.7
O-H	[O]C(=CF)C[SiH3] + hydrogen atom ([H])	80.6
C-H	OC(=[C]F)C[SiH3] + hydrogen atom ([H])	117.5
C-H	OC([CH][SiH3])=CF + hydrogen atom ([H])	86.6
Si-H	OC(=CF)C[SiH2] + hydrogen atom ([H])	92.9